# Enthalpies of isomers, computed (isolated molecules, 298.15 K)

## C4H4BrF3O (±0.4 kcal/mol)

isomer: relative enthalpy (kcal/mol)
FC(F)(F)O[C@H]1C[C@@H]1Br: 18.5
O=CC[C@H](Br)C(F)(F)F: 0.0

## C9H10ClFS (±0.5 kcal/mol)

Fc1ccc(CC[C@H](S)Cl)cc1: 0.0
CSC[C@H](Cl)c1ccc(F)cc1: 0.9

## C14H19NO (±0.7 kcal/mol)

CCO[C@H]1CC[C@H](/C=C/c2ccccc2)N1: 40.2
CC(=O)N[C@H]1CCCC[C@@H]1c1ccccc1: 0.0
C=CCC/N=C(\CCc1ccccc1)OC: 47.1

## C11H20N8OSi (±0.3 kcal/mol)

Cc1ncc(/N=N/c2[nH]nnc2[Si](C)(C)CN)n1CCO: 0.0
Cc1ncc(/N=N\c2[nH]nnc2[Si](C)(C)CN)n1CCO: 10.0

## C10H19N5O2 (±0.3 kcal/mol)

COc1nnc([C@](/C=N\O)(CN)C(C)C)n1C: 1.7
COc1nnc([C@](/C=N/O)(CN)C(C)C)n1C: 0.0

## C7H17NOS (±0.2 kcal/mol)

C[S@](=O)[C@@H](N)CC(C)(C)C: 0.2
C[S@](=O)[C@H](N)CC(C)(C)C: 0.0

## C8H13NOS (±0.5 kcal/mol)

C=C/C=C(\C(=O)SC)N(C)C: 25.9
CC#CCN(C)/C=C/[S@](C)=O: 71.0
CSc1nc(C(C)(C)C)co1: 0.0
C#C[C@H]1SCNC[C@@H]1OCC: 51.1
CN(C)CSCc1ccco1: 24.6
CS/C=N/C(=O)CC1CCC1: 19.8
CSc1cc(C(C)(C)C)no1: 24.8
C=C[C@H](N/C=C\SC)C(C)=O: 27.7

## C5H9FOS (±0.18 kcal/mol)

C/C(=C\CF)[S@](C)=O: 0.0
C/C(=C/CF)[S@](C)=O: 1.2